Computed reaction enthalpies from bond strengths (isolated molecules, 298.15 K, bond dissociation enthalpies in kJ/mol, machine-learned potential, ±2 kJ/mol)

COCCCC(N)=O + hydrogen chloride (Cl) -> COCCl + CCC(N)=O; broken C-C in COCCCC(N)=O 367.6, Cl-H in hydrogen chloride (Cl) 431.1; formed C-Cl in COCCl 349.0, C-H in CCC(N)=O 425.1; ΔH 798.7 - 774.1 = 24.6 kJ/mol